Conformers of COC(=O)[C@@H]1N[C@H](S(=O)(=O)Nc2ccc(O)cc2)CCO1 (calculated, isolated molecules, atoms numbered as in the SMILES, hydrogens last, ±0.4 kJ/mol):

conformer,shape,ΔE (kJ/mol)
1,C1-O2-C3-O4 -4°; O2-C3-C5-N6 -41°; N6-C7-S8-O9 161°; C7-S8-N11-C12 54°; S8-N11-C12-C13 55°; C3 on C5 axial; S8 on C7 axial,0.00
2,C1-O2-C3-O4 7°; O2-C3-C5-N6 143°; N6-C7-S8-O9 158°; C7-S8-N11-C12 133°; S8-N11-C12-C13 -66°; C3 on C5 axial; S8 on C7 axial; hydrogen bond N11-H···O4 2.07 Å,0.33
3,C1-O2-C3-O4 2°; O2-C3-C5-N6 -149°; N6-C7-S8-O9 -162°; C7-S8-N11-C12 113°; S8-N11-C12-C13 -53°; C3 on C5 equatorial; S8 on C7 equatorial,4.08
4,C1-O2-C3-O4 2°; O2-C3-C5-N6 165°; N6-C7-S8-O9 49°; C7-S8-N11-C12 107°; S8-N11-C12-C13 108°; C3 on C5 equatorial; S8 on C7 equatorial,6.65
5,C1-O2-C3-O4 2°; O2-C3-C5-N6 -144°; N6-C7-S8-O9 72°; C7-S8-N11-C12 72°; S8-N11-C12-C13 48°; C3 on C5 equatorial; S8 on C7 equatorial,8.28